A relaxed molecule, calculated positions (Å). Atoms in the order of the SMILES, hydrogens last

atom x y z
F1 -2.930 0.461 -2.297
C2 -2.335 -0.134 -1.247
C3 -3.037 -1.099 -0.547
C4 -2.407 -1.701 0.534
C5 -1.112 -1.338 0.889
C6 -0.418 -0.363 0.172
C7 0.976 0.025 0.556
C8 2.109 0.004 -0.502
C9 2.721 1.234 0.201
C10 1.327 1.513 0.802
C11 -1.049 0.244 -0.915
H12 -4.041 -1.359 -0.847
H13 -2.928 -2.459 1.101
H14 -0.631 -1.816 1.732
H15 1.286 -0.563 1.422
H16 1.719 0.269 -1.485
H17 2.703 -0.903 -0.585
H18 3.429 0.935 0.972
H19 3.173 2.005 -0.418
H20 0.740 2.158 0.150
H21 1.261 1.884 1.824
H22 -0.557 1.004 -1.507

Bonds of each atom but hydrogen, with their lengths:
F1: C2 1.346
C2: F1 1.346, C3 1.383, C11 1.381
C3: C2 1.383, C4 1.388, H12 1.080
C4: C3 1.388, C5 1.391, H13 1.081
C5: C4 1.391, C6 1.395, H14 1.082
C6: C5 1.395, C7 1.497, C11 1.396
C7: C6 1.497, C8 1.550, C10 1.549, H15 1.092
C8: C7 1.550, C9 1.543, H16 1.090, H17 1.087
C9: C8 1.543, C10 1.543, H18 1.089, H19 1.087
C10: C7 1.549, C9 1.543, H20 1.089, H21 1.089
C11: C2 1.381, C6 1.396, H22 1.082

Aromatic bonds: C2:C3, C2:C11, C3:C4, C4:C5, C5:C6, C6:C11

SMILES: Fc1cccc(C2CCC2)c1